Isomers of C11H15N3O3, calculated (gas phase, 298.15 K, from a machine-learned potential, ±1.1 kJ/mol)

isomer: ΔH relative to the lowest isomer listed (kJ/mol)
C#CCC(=O)[C@]12CCCO[C@H]1N[C@@H](/C=N/O)N2: 0.0
C#CCC(=O)[C@]12CCCO[C@H]1N[C@@H](/C=N\O)N2: 3.0
C#CCC(=O)[C@]12CCCO[C@@H]1N[C@@H](/C=N/O)N2: 41.3
C#CCC(=O)[C@]12CCCO[C@@H]1N[C@H](/C=N\O)N2: 46.2